Calculated conformers (isolated molecules, atoms numbered as in the SMILES, hydrogens last, ±0.004 eV):

CS[C@]1(CCO)[C@@H](C)CN(CO)[C@@H]1S(=O)(=O)CCl:

{"conformer": "1", "shape": "C1-S2-C3-C4 27°; S2-C3-C4-C5 65°; C3-C4-C5-O6 -159°; C4-C5-O6-H26 -172°; C9-N10-C11-O12 -177°; hydrogen bond O12-H···O16 2.01 Å", "delta_e_ev": 0.000}
{"conformer": "2", "shape": "C1-S2-C3-C4 98°; S2-C3-C4-C5 -55°; C3-C4-C5-O6 -61°; C4-C5-O6-H26 -171°; C9-N10-C11-O12 -70°", "delta_e_ev": 0.023}
{"conformer": "3", "shape": "C1-S2-C3-C4 -30°; S2-C3-C4-C5 -63°; C3-C4-C5-O6 175°; C4-C5-O6-H26 178°; C9-N10-C11-O12 -70°", "delta_e_ev": 0.039}
{"conformer": "4", "shape": "C1-S2-C3-C4 142°; S2-C3-C4-C5 80°; C3-C4-C5-O6 -47°; C4-C5-O6-H26 -61°; C9-N10-C11-O12 174°; hydrogen bond O12-H···O15 2.03 Å", "delta_e_ev": 0.068}
{"conformer": "5", "shape": "C1-S2-C3-C4 -39°; S2-C3-C4-C5 -58°; C3-C4-C5-O6 -172°; C4-C5-O6-H26 -175°; C9-N10-C11-O12 -80°", "delta_e_ev": 0.182}

CS[C@@]1(CCO)[C@@H](C)CN(CO)[C@H]1S(=O)(=O)CCl:

{"conformer": "1", "shape": "C1-S2-C3-C4 -33°; S2-C3-C4-C5 -159°; C3-C4-C5-O6 -58°; C4-C5-O6-H26 -176°; C9-N10-C11-O12 148°; hydrogen bond O12-H···O15 1.96 Å", "delta_e_ev": 0.000}
{"conformer": "2", "shape": "C1-S2-C3-C4 26°; S2-C3-C4-C5 63°; C3-C4-C5-O6 91°; C4-C5-O6-H26 176°; C9-N10-C11-O12 -65°", "delta_e_ev": 0.006}
{"conformer": "3", "shape": "C1-S2-C3-C4 30°; S2-C3-C4-C5 168°; C3-C4-C5-O6 178°; C4-C5-O6-H26 -64°; C9-N10-C11-O12 71°", "delta_e_ev": 0.065}
{"conformer": "4", "shape": "C1-S2-C3-C4 16°; S2-C3-C4-C5 69°; C3-C4-C5-O6 87°; C4-C5-O6-H26 71°; C9-N10-C11-O12 166°; hydrogen bond O12-H···O15 2.24 Å", "delta_e_ev": 0.125}
{"conformer": "5", "shape": "C1-S2-C3-C4 45°; S2-C3-C4-C5 55°; C3-C4-C5-O6 174°; C4-C5-O6-H26 178°; C9-N10-C11-O12 -145°", "delta_e_ev": 0.164}

CC(=O)Nc1ccc(Br)[nH]1:

{"conformer": "1", "shape": "C1-C2-N4-C5 -179°; C2-N4-C5-C6 179°; hydrogen bond N10-H···O3 2.01 Å", "delta_e_ev": 0.000}
{"conformer": "2", "shape": "C1-C2-N4-C5 176°; C2-N4-C5-C6 3°", "delta_e_ev": 0.261}
{"conformer": "3", "shape": "C1-C2-N4-C5 0°; C2-N4-C5-C6 0°", "delta_e_ev": 0.328}

CS[C@H](Cl)[Si@](C)(COCNc1nn[nH]n1)CN(N)CCO:

{"conformer": "1", "shape": "C1-S2-C3-Cl4 -68°; S2-C3-Si5-C6 54°; C3-Si5-C7-O8 63°; Si5-C7-O8-C9 -132°; C7-O8-C9-N10 81°; hydrogen bond N14-H···O21 1.87 Å", "delta_e_ev": 0.000}
{"conformer": "2", "shape": "C1-S2-C3-Cl4 71°; S2-C3-Si5-C6 84°; C3-Si5-C7-O8 -172°; Si5-C7-O8-C9 177°; C7-O8-C9-N10 -65°; hydrogen bond N10-H···O21 2.09 Å; hydrogen bond O21-H···N15 2.24 Å", "delta_e_ev": 0.087}
{"conformer": "3", "shape": "C1-S2-C3-Cl4 -67°; S2-C3-Si5-C6 -42°; C3-Si5-C7-O8 49°; Si5-C7-O8-C9 173°; C7-O8-C9-N10 68°", "delta_e_ev": 0.231}
{"conformer": "4", "shape": "C1-S2-C3-Cl4 -70°; S2-C3-Si5-C6 174°; C3-Si5-C7-O8 -164°; Si5-C7-O8-C9 -96°; C7-O8-C9-N10 170°", "delta_e_ev": 0.344}
{"conformer": "5", "shape": "C1-S2-C3-Cl4 -65°; S2-C3-Si5-C6 179°; C3-Si5-C7-O8 -117°; Si5-C7-O8-C9 145°; C7-O8-C9-N10 -77°", "delta_e_ev": 0.393}